Acidities, computed (isolated molecules, 298.15 K, machine-learned potential, ±0.02 eV):

Cc1ccc2cccc(C(N)=O)c2c1:

ion formed	atom	deprotonation enthalpy (eV)
Cc1ccc2cccc(C([NH-])=O)c2c1	N	15.334

CC(C)(C)C1CC(O)CCC1C(=O)O:

ion formed	atom	deprotonation enthalpy (eV)
CC(C)(C)C1CC(O)CCC1C(=O)[O-]	O	14.514
CC(C)(C)C1CC(O)CC[C-]1C(=O)O	C	15.647
CC(C)(C)C1CC([O-])CCC1C(=O)O	O	15.978

Cc1ccc(C2C=CNC=C2)cc1:

ion formed	atom	deprotonation enthalpy (eV)
Cc1ccc(C2C=C[N-]C=C2)cc1	N	15.567

C=CC(OC(=O)COC(C)=O)C(F)F:

ion formed	atom	deprotonation enthalpy (eV)
C=CC(OC(=O)[CH-]OC(C)=O)C(F)F	C	15.441
C=CC(OC(=O)COC([CH2-])=O)C(F)F	C	15.557

CSC(=O)C(=O)O:

ion formed	atom	deprotonation enthalpy (eV)
CSC(=O)C(=O)[O-]	O	14.326

O=C(O)c1ccc(S)s1:

ion formed	atom	deprotonation enthalpy (eV)
O=C(O)c1ccc([S-])s1	S	14.037
O=C([O-])c1ccc(S)s1	O	14.463